# Conformers, computed (gas phase, atoms numbered as in the SMILES, hydrogens last, ±0.4 kJ/mol)

## NCc1occ(N)c1/C=C/[C@]12CCCC[C@@H]1COCN2

conformer	shape	ΔE (kJ/mol)
1	H21-N1-C2-C3 172°; N1-C2-C3-O4 -97°; C5-C6-N7-H26 143°; C6-C8-C9-C10 148°; C9-C10-C11-C12 -90°; C10 on C11 axial; N20 on C11 equatorial; C17 on C16 equatorial; C10 on C11 axial; C12 on C11 equatorial; C15 on C16 equatorial	0.00
2	H21-N1-C2-C3 -56°; N1-C2-C3-O4 97°; C5-C6-N7-H26 153°; C6-C8-C9-C10 -151°; C9-C10-C11-C12 -93°; C10 on C11 axial; N20 on C11 equatorial; C17 on C16 equatorial; C10 on C11 axial; C12 on C11 equatorial; C15 on C16 equatorial	1.60
3	H21-N1-C2-C3 175°; N1-C2-C3-O4 -69°; C5-C6-N7-H26 137°; C6-C8-C9-C10 -21°; C9-C10-C11-C12 -87°; C10 on C11 axial; N20 on C11 equatorial; C17 on C16 equatorial; C10 on C11 axial; C12 on C11 equatorial; C15 on C16 equatorial	3.52
4	H21-N1-C2-C3 175°; N1-C2-C3-O4 -70°; C5-C6-N7-H26 -16°; C6-C8-C9-C10 19°; C9-C10-C11-C12 -87°; C10 on C11 axial; N20 on C11 equatorial; C17 on C16 equatorial; C10 on C11 axial; C12 on C11 equatorial; C15 on C16 equatorial	4.56

## NCc1occ(N)c1/C=C\[C@]12CCCC[C@H]1COCN2

conformer	shape	ΔE (kJ/mol)
1	H21-N1-C2-C3 -59°; N1-C2-C3-O4 65°; C5-C6-N7-H26 126°; C6-C8-C9-C10 46°; C9-C10-C11-C12 -104°; C10 on C11 equatorial; N20 on C11 axial; C17 on C16 equatorial; C10 on C11 axial; C12 on C11 equatorial; C15 on C16 axial; hydrogen bond N7-H···N20 2.07 Å	0.00
2	H21-N1-C2-C3 -57°; N1-C2-C3-O4 -53°; C5-C6-N7-H26 -142°; C6-C8-C9-C10 -127°; C9-C10-C11-C12 -109°; C10 on C11 equatorial; N20 on C11 axial; C17 on C16 equatorial; C10 on C11 axial; C12 on C11 equatorial; C15 on C16 axial	6.20
3	H21-N1-C2-C3 55°; N1-C2-C3-O4 -54°; C5-C6-N7-H26 145°; C6-C8-C9-C10 -120°; C9-C10-C11-C12 -108°; C10 on C11 equatorial; N20 on C11 axial; C17 on C16 equatorial; C10 on C11 axial; C12 on C11 equatorial; C15 on C16 axial	13.03
4	H21-N1-C2-C3 46°; N1-C2-C3-O4 -154°; C5-C6-N7-H26 149°; C6-C8-C9-C10 -115°; C9-C10-C11-C12 149°; C10 on C11 axial; N20 on C11 equatorial; C17 on C16 axial; C10 on C11 equatorial; C12 on C11 axial; C15 on C16 equatorial; hydrogen bond N1-H···N20 2.22 Å	24.56

## NCc1occ(N)c1/C=C\[C@]12CCCC[C@@H]1COCN2

conformer	shape	ΔE (kJ/mol)
1	H21-N1-C2-C3 -68°; N1-C2-C3-O4 -172°; C5-C6-N7-H26 -15°; C6-C8-C9-C10 -60°; C9-C10-C11-C12 -34°; C10 on C11 axial; N20 on C11 equatorial; C17 on C16 equatorial; C10 on C11 axial; C12 on C11 equatorial; C15 on C16 equatorial; hydrogen bond N7-H···N20 2.05 Å	0.00
2	H21-N1-C2-C3 178°; N1-C2-C3-O4 -109°; C5-C6-N7-H26 45°; C6-C8-C9-C10 -43°; C9-C10-C11-C12 -40°; C10 on C11 axial; N20 on C11 equatorial; C17 on C16 equatorial; C10 on C11 axial; C12 on C11 equatorial; C15 on C16 equatorial; hydrogen bond N7-H···N20 2.02 Å	0.11
3	H21-N1-C2-C3 58°; N1-C2-C3-O4 57°; C5-C6-N7-H26 143°; C6-C8-C9-C10 105°; C9-C10-C11-C12 -57°; C10 on C11 axial; N20 on C11 equatorial; C17 on C16 equatorial; C10 on C11 axial; C12 on C11 equatorial; C15 on C16 equatorial	1.68
4	H21-N1-C2-C3 -62°; N1-C2-C3-O4 106°; C5-C6-N7-H26 134°; C6-C8-C9-C10 48°; C9-C10-C11-C12 -104°; C10 on C11 axial; N20 on C11 equatorial; C17 on C16 equatorial; C10 on C11 axial; C12 on C11 equatorial; C15 on C16 equatorial; hydrogen bond N7-H···N20 2.15 Å	8.96
5	H21-N1-C2-C3 -56°; N1-C2-C3-O4 -123°; C5-C6-N7-H26 -16°; C6-C8-C9-C10 -127°; C9-C10-C11-C12 -104°; C10 on C11 axial; N20 on C11 equatorial; C17 on C16 equatorial; C10 on C11 axial; C12 on C11 equatorial; C15 on C16 equatorial	13.44

## NCc1onc2c1C[C@H]2Cl

conformer	shape	ΔE (kJ/mol)
1	H11-N1-C2-C3 58°; N1-C2-C3-O4 65°	0.00
2	H11-N1-C2-C3 -57°; N1-C2-C3-O4 -65°	0.25
3	H11-N1-C2-C3 -169°; N1-C2-C3-O4 -164°	1.35

## NCc1oncc1O

conformer	shape	ΔE (kJ/mol)
1	H9-N1-C2-C3 163°; N1-C2-C3-O4 157°; C6-C7-O8-H14 -175°; hydrogen bond O8-H···N1 2.06 Å	0.00
2	H9-N1-C2-C3 -57°; N1-C2-C3-O4 -70°; C6-C7-O8-H14 -14°	19.24
3	H9-N1-C2-C3 -55°; N1-C2-C3-O4 -66°; C6-C7-O8-H14 -176°	19.65
4	H9-N1-C2-C3 62°; N1-C2-C3-O4 -65°; C6-C7-O8-H14 35°	23.82
5	H9-N1-C2-C3 -63°; N1-C2-C3-O4 180°; C6-C7-O8-H14 -180°	26.10

## NCc1scc2c3c(cnc12)C[C@H](N)CC3

conformer	shape	ΔE (kJ/mol)
1	H17-N1-C2-C3 57°; N1-C2-C3-S4 -117°; C12-C13-N14-H26 60°	0.00
2	H17-N1-C2-C3 59°; N1-C2-C3-S4 116°; C12-C13-N14-H26 178°	1.06
3	H17-N1-C2-C3 58°; N1-C2-C3-S4 118°; C12-C13-N14-H26 -51°	2.41
4	H17-N1-C2-C3 62°; N1-C2-C3-S4 87°; C12-C13-N14-H26 59°	4.90
5	H17-N1-C2-C3 -178°; N1-C2-C3-S4 -86°; C12-C13-N14-H26 67°	7.31